Computed positions (Å), relaxed molecules. Atoms in the order of the SMILES, hydrogens last

atom x y z
Cl1 -1.201 0.008 3.192
N2 -1.337 0.270 1.492
C3 -0.260 -0.017 0.858
C4 -0.248 0.160 -0.583
C5 0.850 -0.130 -1.284
Br6 0.947 0.065 -3.141
H7 0.635 -0.385 1.355
H8 -1.147 0.528 -1.055
H9 1.761 -0.499 -0.835

SMILES: Cl/N=C/C=C/Br

atom x y z
C1 2.454 -0.008 -1.996
O2 2.810 0.929 -1.003
C3 1.680 1.499 -0.371
C4 0.979 0.535 0.532
C5 -0.269 0.148 0.303
O6 -0.884 -0.776 1.133
P7 -2.458 -0.914 1.113
O8 -3.089 -0.772 -0.189
O9 -2.899 0.128 2.209
O10 -2.668 -2.287 1.852
H11 1.836 0.460 -2.770
H12 3.378 -0.362 -2.443
H13 1.907 -0.855 -1.578
H14 2.063 2.342 0.201
H15 0.980 1.885 -1.122
H16 1.521 0.133 1.378
H17 -0.873 0.485 -0.530
H18 -3.788 0.457 2.045
H19 -2.680 -3.025 1.237

SMILES: COC/C=C/OP(=O)(O)O

atom x y z
C1 2.309 0.488 1.678
C2 1.091 0.674 1.173
N3 0.218 -0.355 0.766
C4 0.759 -1.502 0.055
C5 -0.047 -0.477 -0.654
S6 -1.751 -0.830 -1.069
C7 -2.324 0.853 -0.813
O8 -1.790 -1.079 -2.528
H9 2.882 1.332 2.027
H10 2.741 -0.498 1.776
H11 0.654 1.662 1.099
H12 0.311 -2.453 0.301
H13 1.822 -1.505 -0.150
H14 0.449 0.188 -1.355
H15 -2.150 1.130 0.225
H16 -3.387 0.867 -1.035
H17 -1.789 1.507 -1.499

SMILES: C=CN1C[C@H]1[S@@](C)=O